Isomers of C11H8BrF3 (calculated, isolated molecules, 298.15 K, from a machine-learned potential, ±0.2 kcal/mol)

isomer: enthalpy above the lowest of these (kcal/mol)
C=C(/C=C/Br)c1ccc(C(F)(F)F)cc1: 0.0
C=C(/C=C\Br)c1ccc(C(F)(F)F)cc1: 1.7